Conformers (computed, isolated molecules, atoms numbered as in the SMILES, hydrogens last, machine-learned potential, ±0.1 kcal/mol):

**CP(C)[C@@H]1CC[C@H](Br)C1**

conformer: shape | relative energy (kcal/mol)
1: C1-P2-C4-C5 -71° | 0.00
2: C1-P2-C4-C5 -72° | 0.47
3: C1-P2-C4-C5 -73° | 0.68
4: C1-P2-C4-C5 -49° | 0.72
5: C1-P2-C4-C5 47° | 0.99

**CP(C)[C@@H]1CC[C@H](C#N)C1**

1: C1-P2-C4-C5 -171° | 0.00
2: C1-P2-C4-C5 -73° | 0.45
3: C1-P2-C4-C5 176° | 0.75
4: C1-P2-C4-C5 45° | 0.99

**CP(C)[C@@H]1CC[C@@H](C(F)F)C1**

1: C1-P2-C4-C5 -172°; C6-C7-C8-F9 -58° | 0.00
2: C1-P2-C4-C5 -168°; C6-C7-C8-F9 -63° | 0.14
3: C1-P2-C4-C5 -173°; C6-C7-C8-F9 -65° | 0.67
4: C1-P2-C4-C5 178°; C6-C7-C8-F9 179° | 1.52
5: C1-P2-C4-C5 -47°; C6-C7-C8-F9 60° | 1.87

**CP(C)[C@@H]1CC[C@H](C(N)=O)C1**

1: C1-P2-C4-C5 -69°; C6-C7-C8-N9 134°; C7-C8-N9-H24 2° | 0.00
2: C1-P2-C4-C5 -173°; C6-C7-C8-N9 158°; C7-C8-N9-H24 172° | 0.01
3: C1-P2-C4-C5 45°; C6-C7-C8-N9 91°; C7-C8-N9-H24 -172° | 0.34
4: C1-P2-C4-C5 174°; C6-C7-C8-N9 53°; C7-C8-N9-H24 -16° | 0.38